## Dissociation curves, computed (isolated molecules, molecules kept rigid in the shapes that they have in contact, zero with the same shapes far apart, ±0.1 kcal/mol)

### COC(=S)CCl and OC=O, S···H

| distance (Å) | interaction energy (kcal/mol) |
| --- | --- |
| 1.93 | -3.6 |
| 2.13 | -7.4 |
| 2.33 | -8.3 |
| 2.53 | -7.8 |
| 2.73 | -6.8 |
| 3.03 | -5.2 |
| 3.33 | -3.8 |
| 3.83 | -2.3 |
| 4.33 | -1.4 |
| 5.33 | -0.6 |
| 6.33 | -0.3 |
| 8.33 | -0.1 |

### NC1=NOCC1 and c1ccncc1, H···N

| distance (Å) | interaction energy (kcal/mol) |
| --- | --- |
| 1.67 | -3.5 |
| 1.87 | -6.7 |
| 2.07 | -7.4 |
| 2.27 | -7.0 |
| 2.47 | -6.2 |
| 2.77 | -4.9 |
| 3.07 | -3.8 |
| 3.57 | -2.5 |
| 4.07 | -1.7 |
| 5.07 | -0.9 |
| 6.07 | -0.5 |
| 8.07 | -0.2 |

### [SiH3][C@@H]1CCCO1 and COC=O, Si···C

| distance (Å) | interaction energy (kcal/mol) |
| --- | --- |
| 3.83 | -3.2 |
| 4.03 | -4.6 |
| 4.23 | -4.9 |
| 4.43 | -4.7 |
| 4.63 | -4.2 |
| 4.93 | -3.4 |
| 5.23 | -2.6 |
| 5.73 | -1.6 |
| 6.23 | -1.0 |
| 7.23 | -0.5 |
| 8.23 | -0.2 |
| 10.23 | -0.1 |

### O=C=O and CC(C)C, C···C

| distance (Å) | interaction energy (kcal/mol) |
| --- | --- |
| 3.00 | -0.4 |
| 3.20 | -1.4 |
| 3.40 | -1.6 |
| 3.60 | -1.5 |
| 3.80 | -1.2 |
| 4.10 | -0.9 |
| 4.40 | -0.6 |
| 4.90 | -0.3 |
| 5.40 | -0.2 |
| 6.40 | -0.1 |
| 7.40 | 0.0 |
| 9.40 | 0.0 |